## Effects of one substituent, computed (gas phase, 298.15 K, ±2 kJ/mol)

### Deprotonation enthalpy

substituent,molecule,product,deprotonation enthalpy (kJ/mol)
nitro,O=[N+]([O-])CC(O)CC1CC1,O=[N+]([O-])[CH-]C(O)CC1CC1,1451
formyl,O=CCC(O)CC1CC1,O=C[CH-]C(O)CC1CC1,1481
acetyl,CC(=O)CC(O)CC1CC1,CC(=O)[CH-]C(O)CC1CC1,1495
methylsulfonyl,CS(=O)(=O)CC(O)CC1CC1,CS(=O)(=O)[CH-]C(O)CC1CC1,1505
carboxy,O=C(O)CC(O)CC1CC1,O=C(O)[CH-]C(O)CC1CC1,1508
methoxycarbonyl,COC(=O)CC(O)CC1CC1,COC(=O)[CH-]C(O)CC1CC1,1521
cyano,N#CCC(O)CC1CC1,N#C[CH-]C(O)CC1CC1,1521
carbamoyl,NC(=O)CC(O)CC1CC1,NC(=O)[CH-]C(O)CC1CC1,1530

substituent,molecule,product,deprotonation enthalpy (kJ/mol)
nitro,CSCNc1cccc([N+](=O)[O-])c1,CSC[N-]c1cccc([N+](=O)[O-])c1,1444
methylsulfonyl,CSCNc1cccc(S(C)(=O)=O)c1,CSC[N-]c1cccc(S(C)(=O)=O)c1,1445
cyano,CSCNc1cccc(C#N)c1,CSC[N-]c1cccc(C#N)c1,1445
formyl,CSCNc1cccc(C=O)c1,CSC[N-]c1cccc(C=O)c1,1461
carbamoyl,CSCNc1cccc(C(N)=O)c1,CSC[N-]c1cccc(C(N)=O)c1,1464
chloro,CSCNc1cccc(Cl)c1,CSC[N-]c1cccc(Cl)c1,1467
carboxy,CSCNc1cccc(C(=O)O)c1,CSC[N-]c1cccc(C(=O)O)c1,1469
mercapto,CSCNc1cccc(S)c1,CSC[N-]c1cccc(S)c1,1473
methoxycarbonyl,COC(=O)c1cccc(NCSC)c1,COC(=O)c1cccc([N-]CSC)c1,1473
acetamido,CSCNc1cccc(NC(C)=O)c1,CSC[N-]c1cccc(NC(C)=O)c1,1477
hydroxymethyl,CSCNc1cccc(CO)c1,CSC[N-]c1cccc(CO)c1,1478
acetoxy,CSCNc1cccc(OC(C)=O)c1,CSC[N-]c1cccc(OC(C)=O)c1,1480
aminomethyl,CSCNc1cccc(CN)c1,CSC[N-]c1cccc(CN)c1,1482
vinyl,C=Cc1cccc(NCSC)c1,C=Cc1cccc([N-]CSC)c1,1484
methoxy,COc1cccc(NCSC)c1,COc1cccc([N-]CSC)c1,1487
isopropyl,CSCNc1cccc(C(C)C)c1,CSC[N-]c1cccc(C(C)C)c1,1490
H,CSCNc1ccccc1,CSC[N-]c1ccccc1,1494
benzyl,CSCNc1cccc(Cc2ccccc2)c1,CSC[N-]c1cccc(Cc2ccccc2)c1,1496
dimethylamino,CSCNc1cccc(N(C)C)c1,CSC[N-]c1cccc(N(C)C)c1,1496
amino,CSCNc1cccc(N)c1,CSC[N-]c1cccc(N)c1,1496

### Proton affinity

substituent,molecule,product,proton affinity (kJ/mol)
trifluoromethyl,O=C(CC(F)(F)F)OCCc1ccccc1,O=C(CC(F)(F)F)[OH+]CCc1ccccc1,747
cyano,N#CCC(=O)OCCc1ccccc1,N#CCC(=O)[OH+]CCc1ccccc1,751
nitrooxy,O=C(CO[N+](=O)[O-])OCCc1ccccc1,O=C(CO[N+](=O)[O-])[OH+]CCc1ccccc1,763
sulfooxy,O=C(COS(=O)(=O)O)OCCc1ccccc1,O=C(COS(=O)(=O)O)[OH+]CCc1ccccc1,775
fluoro,O=C(CF)OCCc1ccccc1,O=C(CF)[OH+]CCc1ccccc1,775
chloro,O=C(CCl)OCCc1ccccc1,O=C(CCl)[OH+]CCc1ccccc1,779
bromo,O=C(CBr)OCCc1ccccc1,O=C(CBr)[OH+]CCc1ccccc1,781
H,CC(=O)OCCc1ccccc1,CC(=O)[OH+]CCc1ccccc1,787
methyl,CCC(=O)OCCc1ccccc1,CCC(=O)[OH+]CCc1ccccc1,789
ethyl,CCCC(=O)OCCc1ccccc1,CCCC(=O)[OH+]CCc1ccccc1,792
ethynyl,C#CCC(=O)OCCc1ccccc1,C#CCC(=O)[OH+]CCc1ccccc1,794
hydroxy,O=C(CO)OCCc1ccccc1,O=C(CO)[OH+]CCc1ccccc1,796
methylsulfonyloxy,CS(=O)(=O)OCC(=O)OCCc1ccccc1,CS(=O)(=O)OCC(=O)[OH+]CCc1ccccc1,800
vinyl,C=CCC(=O)OCCc1ccccc1,C=CCC(=O)[OH+]CCc1ccccc1,803
isopropyl,CC(C)CC(=O)OCCc1ccccc1,CC(C)CC(=O)[OH+]CCc1ccccc1,805
phenyl,O=C(Cc1ccccc1)OCCc1ccccc1,O=C(Cc1ccccc1)[OH+]CCc1ccccc1,806
methylthio,CSCC(=O)OCCc1ccccc1,CSCC(=O)[OH+]CCc1ccccc1,807
tert-butyl,CC(C)(C)CC(=O)OCCc1ccccc1,CC(C)(C)CC(=O)[OH+]CCc1ccccc1,810
cyclopropyl,O=C(CC1CC1)OCCc1ccccc1,O=C(CC1CC1)[OH+]CCc1ccccc1,812
methoxy,COCC(=O)OCCc1ccccc1,COCC(=O)[OH+]CCc1ccccc1,812